Reaction enthalpies from bond strengths (computed, gas phase, 298.15 K, bond dissociation enthalpies in kJ/mol, ±2 kJ/mol)

CC#CCOC(C)=S + C -> CCOC(C)=S + C#CC; broken C-C in CC#CCOC(C)=S 507.0, C-H in C 438.0; formed C-C in CCOC(C)=S 378.0, C-H in C#CC 558.1; ΔH 945.0 - 936.1 = 8.9 kJ/mol